# Calculated reaction enthalpies from bond strengths (isolated molecules, 298.15 K, bond dissociation enthalpies in kJ/mol, from a machine-learned potential, ±2 kJ/mol)

C=CCC(=O)OCC(N)=O + Br -> C=CCC(=O)Br + NC(=O)CO; broken C-O in C=CCC(=O)OCC(N)=O 410, Br-H in Br 365; formed C-Br in C=CCC(=O)Br 290, O-H in NC(=O)CO 442; ΔH 775 - 732 = 43 kJ/mol

CCCN=[N+]=[N-] + CCl -> CCC + [N-]=[N+]=NCCl; broken C-C in CCCN=[N+]=[N-] 339, C-Cl in CCl 350; formed C-C in CCC 372, C-Cl in [N-]=[N+]=NCCl 314; ΔH 689 - 686 = 3 kJ/mol

O=Cc1cccc(C=CCC(=O)O)c1 + CCl -> C + O=Cc1cccc(C=CC(Cl)C(=O)O)c1; broken H-C in O=Cc1cccc(C=CCC(=O)O)c1 324, C-Cl in CCl 350; formed H-C in C 438, C-Cl in O=Cc1cccc(C=CC(Cl)C(=O)O)c1 240; ΔH 674 - 678 = -4 kJ/mol